Reaction enthalpies from bond strengths (computed, isolated molecules, 298.15 K, bond dissociation enthalpies in kJ/mol, machine-learned potential, ±3 kJ/mol):

COC(=O)c1cnc(-c2ccccc2)nc1 + Cl -> CCl + O=C(O)c1cnc(-c2ccccc2)nc1; broken C-O in COC(=O)c1cnc(-c2ccccc2)nc1 373.8, Cl-H in Cl 431.1; formed C-Cl in CCl 349.7, O-H in O=C(O)c1cnc(-c2ccccc2)nc1 464.3; ΔH 804.9 - 814.0 = -9.1 kJ/mol

Nc1ccc(CC(=S)OCCCl)cc1 + Cl -> Nc1ccc(CCl)cc1 + S=COCCCl; broken C-C in Nc1ccc(CC(=S)OCCCl)cc1 325.3, Cl-H in Cl 431.1; formed C-Cl in Nc1ccc(CCl)cc1 298.6, C-H in S=COCCCl 403.3; ΔH 756.4 - 701.9 = 54.5 kJ/mol